## Bonds broken and formed, calculated (isolated molecules, 298.15 K, bond dissociation enthalpies in kcal/mol, from a machine-learned potential, ±0.6 kcal/mol)

NCc1cc(Cc2ccccc2)[nH]n1 + hydrogen fluoride (F) → NCc1cc(F)[nH]n1 + toluene (Cc1ccccc1): ΔH 17.1 kcal/mol
  broken: C-C in NCc1cc(Cc2ccccc2)[nH]n1 98.1, F-H in hydrogen fluoride (F) 136.3
  formed: C-F in NCc1cc(F)[nH]n1 127.8, C-H in toluene (Cc1ccccc1) 89.5